Heats of reaction (computed, isolated molecules, 298.15 K, machine-learned potential, ±3 kJ/mol)

reaction	type	reaction enthalpy (kJ/mol)	Gibbs energy of reaction (kJ/mol)	log10 K
Oc1cc(F)nc(Cl)c1 + Cl (hydrogen chloride) → Oc1ccnc(F)c1 + ClCl (chlorine)	reverse of the chlorination of the aromatic ring	123.8	121.8	-21.3
Oc1ccnc(F)c1Cl + Cl (hydrogen chloride) → Oc1ccnc(F)c1 + ClCl (chlorine)	reverse of the chlorination of the aromatic ring	115.0	112.3	-19.7
O=[N+]([O-])c1cc(O)cc(F)n1 + O (water) → Oc1ccnc(F)c1 + O[N+](=O)[O-] (nitric acid)	reverse of the nitration of the aromatic ring with nitric acid	113.1	107.5	-18.8
O=[N+]([O-])c1c(O)ccnc1F + O (water) → Oc1ccnc(F)c1 + O[N+](=O)[O-] (nitric acid)	reverse of the nitration of the aromatic ring with nitric acid	105.5	98.0	-17.2
Sc1cc(Cl)nc(Br)c1 + Cl (hydrogen chloride) → Sc1ccnc(Br)c1 + ClCl (chlorine)	reverse of the chlorination of the aromatic ring	123.9	121.8	-21.3
O=[N+]([O-])c1cnc(Br)cc1S + O (water) → Sc1ccnc(Br)c1 + O[N+](=O)[O-] (nitric acid)	reverse of the nitration of the aromatic ring with nitric acid	103.3	96.1	-16.8
Sc1cc(Br)ncc1Cl + Cl (hydrogen chloride) → Sc1ccnc(Br)c1 + ClCl (chlorine)	reverse of the chlorination of the aromatic ring	117.1	114.4	-20.0
O=[N+]([O-])c1cc(S)cc(Br)n1 + O (water) → Sc1ccnc(Br)c1 + O[N+](=O)[O-] (nitric acid)	reverse of the nitration of the aromatic ring with nitric acid	111.6	105.8	-18.5